Computed reaction energies (gas phase, 298.15 K, ±0.017 to 0.04 eV)

reaction	type	ΔH (eV)
C=COCO + Br -> CC(Br)OCO	addition of hydrogen bromide to the C=C bond	-0.868
C=COCO + Cl -> CC(Cl)OCO	addition of hydrogen chloride to the C=C bond	-0.804
C=COCOC + Br -> COCOCCBr	addition of hydrogen bromide to the C=C bond	-0.602
C=COCOC + ClCl -> C=COCOCCl + Cl	chlorination of a saturated carbon	-1.369
C=COCOC(F)(F)F + BrBr -> FC(F)(F)OCOC(Br)CBr	addition of bromine to the C=C bond	-1.219
C=COCOC(F)(F)F + C=CC=C -> FC(F)(F)OCOC1CC=CCC1	Diels-Alder reaction with 1,3-butadiene	-1.745
C=COCP(C)C + ClCl -> C=COC(Cl)P(C)C + Cl	chlorination of a saturated carbon	-1.298
C=COCP(C)C + O -> CC(O)OCP(C)C	addition of water to the C=C bond	-0.713
C=COCS + ClCl -> C=COC(S)Cl + Cl	chlorination of a saturated carbon	-1.214
C=COCS + O -> OCCOCS	addition of water to the C=C bond	-0.331
C=COCS(C)(=O)=O + ClCl -> C=COCS(=O)(=O)CCl + Cl	chlorination of a saturated carbon	-0.985
C=COCS(C)(=O)=O + ClCl -> C=COC(Cl)S(C)(=O)=O + Cl	chlorination of a saturated carbon	-1.176
C=COC[N+](=O)[O-] + 3 [H][H] -> C=COCN + 2 O	reduction of the nitro group with hydrogen	-4.808
C=COC[N+](=O)[O-] + Cl -> O=[N+]([O-])COCCCl	addition of hydrogen chloride to the C=C bond	-0.534
C=COC[SiH3] + O -> OCCOC[SiH3]	addition of water to the C=C bond	-0.251
C=COC[SiH3] + [H][H] -> CCOC[SiH3]	hydrogenation of the C=C bond	-1.165
C=COC[Si](C)(C)C + Cl -> CC(Cl)OC[Si](C)(C)C	addition of hydrogen chloride to the C=C bond	-0.768
C=COC[Si](C)(C)C + Br -> C[Si](C)(C)COCCBr	addition of hydrogen bromide to the C=C bond	-0.530
C=COCc1ccc(C#N)cc1 + Br -> N#Cc1ccc(COCCBr)cc1	addition of hydrogen bromide to the C=C bond	-0.568
C=COCc1ccc(C#N)cc1 + C=CC=C -> N#Cc1ccc(COC2CC=CCC2)cc1	Diels-Alder reaction with 1,3-butadiene	-1.647
C=COCc1ccc(C(F)(F)F)cc1 + Cl -> FC(F)(F)c1ccc(COCCCl)cc1	addition of hydrogen chloride to the C=C bond	-0.470
C=COCc1ccc(C(F)(F)F)cc1 + O[N+](=O)[O-] -> C=COCc1ccc(C(F)(F)F)cc1[N+](=O)[O-] + O	nitration of the aromatic ring with nitric acid	-1.187
C=COCc1ccc(F)cc1 + C -> C=COC + Cc1ccc(F)cc1	exchange of groups with methane	0.160
C=COCc1ccc(F)cc1 + BrBr -> Fc1ccc(COC(Br)CBr)cc1	addition of bromine to the C=C bond	-1.283